**Tautomers (computed, gas phase, 298.15 K, ±0.3 to 0.7 kcal/mol)**

tautomer A	tautomer B	ΔH (A to B) (kcal/mol)	ΔG (A to B) (kcal/mol)
C=Cc1ccc(Cc2ccccc2)nc1	C=CC1=CNC(=Cc2ccccc2)C=C1	15.7	16.1
C=CCN(C)C(=O)Cc1ccc([N+](=O)[O-])cc1	C=CCN(C)C(O)=Cc1ccc([N+](=O)[O-])cc1	19.6	20.1
NCCNC(=O)C(N)S	NCCNC(O)C(N)=S	7.1	8.5
NCCNC(=O)C(N)S	NCCN=C(O)C(N)S	13.4	13.8
NCCNC(=O)C(N)S	NCCNC(O)=C(N)S	20.6	21.3
NCCNC(=O)C(N)S	N=C(S)C(O)NCCN	19.3	19.3
NC(=O)N1CCC(N)CC1=O	N=C(O)N1CCC(N)CC1=O	13.4	13.9
NC(=O)N1CCC(N)CC1=O	N=C(O)N1CCC(N)C=C1O	37.7	37.9
NC(=O)N1CCC(N)CC1=O	NC(=O)N1CCC(N)C=C1O	20.0	20.5
CC(=O)COCN	CC(O)=COCN	6.0	6.9
CC(=O)COCN	C=C(O)COCN	10.1	11.1
C=CC(CC=O)CC1CC1	C=CC(C=CO)CC1CC1	9.4	9.6